Isomers, computed (gas phase, 298.15 K):

C10H20O2Si (±1 kJ/mol):

isomer: relative enthalpy (kJ/mol)
- C=C[C@@H](O/C=C/CCO)[Si](C)(C)C: 8
- C=C[C@@H](O/C=C\CCO)[Si](C)(C)C: 0

C8H14O2S (±0.9 kJ/mol):

- C=C[C@@H](S)OC/C=C/CCO: 8
- C=C[C@@H](S)OC/C=C\CCO: 0

C10H12ClNO2 (±1 kJ/mol):

- OCCC/C(=N/O)c1ccc(Cl)cc1: 11
- OCCC/C(=N\O)c1ccc(Cl)cc1: 0

C8H12N2O (±2 kJ/mol):

- CC(C)(C)c1c[nH]c(C=O)n1: 0
- Nc1cccc(NCCO)c1: 36
- CC(C)c1ccnc(CO)n1: 15
- C#C[C@@H]1CCN(CN)C(=O)C1: 148

C8H8N2O3 (±1 kJ/mol):

- NC(=O)[C@@H]1C(=O)N[C@@H]1c1ccco1: 5
- NC(=O)[C@@H]1C(=O)N[C@H]1c1ccco1: 0

C13H21FN2O2S (±1.2 kJ/mol):

- C#C[C@@]1(C)NCC[C@H]2CC[C@@H](F)C[C@H]2[C@@H]1S(N)(=O)=O: 21
- C#C[C@@]1(C)NCC[C@@H]2CC[C@H](F)C[C@H]2[C@H]1S(N)(=O)=O: 0
- C#C[C@@]1(C)NCC[C@@H]2CC[C@@H](F)C[C@H]2[C@H]1S(N)(=O)=O: 20
- C#C[C@@]1(C)NCC[C@@H]2CC[C@@H](F)C[C@H]2[C@@H]1S(N)(=O)=O: 0

C16H24N2O4 (±1.3 kJ/mol):

- NC(=O)[C@@H]1[C@@H]2CCC[C@H](CO)[C@H]2CO[C@@H]1COc1ccc[nH]1: 0
- NC(=O)[C@@H]1[C@@H]2CCC[C@@H](CO)[C@H]2CO[C@@H]1COc1ccc[nH]1: 20
- NC(=O)[C@@H]1[C@H]2CCC[C@@H](CO)[C@H]2CO[C@@H]1COc1ccc[nH]1: 10
- NC(=O)[C@@H]1[C@@H]2CCC[C@@H](CO)[C@H]2CO[C@H]1COc1ccc[nH]1: 33

C6H8N4O2S (±1 kJ/mol):

- C[C@@H]1[C@@H](Oc2nnsn2)[C@@H]1C(N)=O: 3
- C[C@@H]1[C@H](Oc2nnsn2)[C@@H]1C(N)=O: 15
- C[C@@H]1[C@H](Oc2nnsn2)[C@H]1C(N)=O: 0
- C[C@@H]1[C@@H](Oc2nnsn2)[C@H]1C(N)=O: 8